## Enthalpies of homolysis (calculated, isolated molecules, 298.15 K, some bonds left out, ±3 kJ/mol)

### O=C(NC1OCNC2CCCC21)C1CCC1

| bond | radicals formed | enthalpy of homolysis (kJ/mol) |
| --- | --- | --- |
| C-C | O=[C]NC1OCNC2CCCC21 + [CH]1CCC1 | 372.7 |
| C-H | O=C(N[C]1OCNC2CCCC12)C1CCC1 + [H] (hydrogen atom) | 385.3 |
| C-H | O=C(NC1OCNC2CCCC21)[C]1CCC1 + [H] (hydrogen atom) | 391.7 |
| C-H | O=C(NC1OCN[C]2CCCC21)C1CCC1 + [H] (hydrogen atom) | 392.0 |
| C-H | O=C(NC1O[CH]NC2CCCC21)C1CCC1 + [H] (hydrogen atom) | 396.2 |
| C-N | O=[C]C1CCC1 + [NH]C1OCNC2CCCC21 | 399.4 |
| C-H | O=C(NC1OCNC2C[CH]CC21)C1CCC1 + [H] (hydrogen atom) | 401.3 |
| C-H | O=C(NC1OCNC2CC[CH]C21)C1CCC1 + [H] (hydrogen atom) | 406.3 |
| C-N | [NH]C(=O)C1CCC1 + [CH]1OCNC2CCCC12 | 408.3 |
| N-H | O=C(NC1OC[N]C2CCCC21)C1CCC1 + [H] (hydrogen atom) | 412.6 |
| C-H | O=C(NC1OCNC2CCC[C]21)C1CCC1 + [H] (hydrogen atom) | 414.0 |
| C-H | O=C(NC1OCNC2[CH]CCC21)C1CCC1 + [H] (hydrogen atom) | 415.1 |
| C-H | O=C(NC1OCNC2CCCC21)C1C[CH]C1 + [H] (hydrogen atom) | 420.3 |
| C-H | O=C(NC1OCNC2CCCC21)C1[CH]CC1 + [H] (hydrogen atom) | 421.3 |
| N-H | O=C([N]C1OCNC2CCCC21)C1CCC1 + [H] (hydrogen atom) | 452.4 |

### O=C(NCC(=O)N1CCCNC1)c1cc(F)cc(S)c1

| bond | radicals formed | enthalpy of homolysis (kJ/mol) |
| --- | --- | --- |
| S-H | O=C(NCC(=O)N1CCCNC1)c1cc(F)cc([S])c1 + [H] (hydrogen atom) | 340.1 |
| C-C | [CH2]NC(=O)c1cc(F)cc(S)c1 + O=[C]N1CCCNC1 | 340.4 |
| C-H | O=C(N[CH]C(=O)N1CCCNC1)c1cc(F)cc(S)c1 + [H] (hydrogen atom) | 355.2 |
| C-S | O=C(NCC(=O)N1CCCNC1)c1c[c]cc(F)c1 + [SH] (sulfanyl radical) | 367.7 |
| C-H | O=C(NCC(=O)N1[CH]NCCC1)c1cc(F)cc(S)c1 + [H] (hydrogen atom) | 377.9 |
| C-H | O=C(NCC(=O)N1[CH]CCNC1)c1cc(F)cc(S)c1 + [H] (hydrogen atom) | 390.2 |
| C-H | O=C(NCC(=O)N1CC[CH]NC1)c1cc(F)cc(S)c1 + [H] (hydrogen atom) | 392.5 |
| C-N | [NH]C(=O)c1cc(F)cc(S)c1 + [CH2]C(=O)N1CCCNC1 | 395.0 |
| C-N | O=[C]CNC(=O)c1cc(F)cc(S)c1 + C1C[N]CNC1 | 402.5 |
| N-H | O=C(NCC(=O)N1CCC[N]C1)c1cc(F)cc(S)c1 + [H] (hydrogen atom) | 413.4 |
| C-N | O=[C]c1cc(F)cc(S)c1 + [NH]CC(=O)N1CCCNC1 | 414.7 |
| C-H | O=C(NCC(=O)N1C[CH]CNC1)c1cc(F)cc(S)c1 + [H] (hydrogen atom) | 423.0 |
| C-C | O=[C]NCC(=O)N1CCCNC1 + Fc1c[c]cc(S)c1 | 427.1 |
| N-H | O=C([N]CC(=O)N1CCCNC1)c1cc(F)cc(S)c1 + [H] (hydrogen atom) | 458.4 |
| C-H | O=C(NCC(=O)N1CCCNC1)c1[c]c(S)cc(F)c1 + [H] (hydrogen atom) | 471.4 |
| C-H | O=C(NCC(=O)N1CCCNC1)c1[c]c(F)cc(S)c1 + [H] (hydrogen atom) | 479.9 |
| C-H | O=C(NCC(=O)N1CCCNC1)c1cc(F)[c]c(S)c1 + [H] (hydrogen atom) | 484.2 |
| C-F | O=C(NCC(=O)N1CCCNC1)c1c[c]cc(S)c1 + [F] (fluorine atom) | 527.5 |

### O=C(NCC(Cc1cnsc1)NO)C1CSCO1

| bond | radicals formed | enthalpy of homolysis (kJ/mol) |
| --- | --- | --- |
| N-O | [NH]C(CNC(=O)C1CSCO1)Cc1cnsc1 + [OH] (hydroxyl radical) | 270.5 |
| C-N | O=C(NC[CH]Cc1cnsc1)C1CSCO1 + [NH]O | 298.6 |
| O-H | [O]NC(CNC(=O)C1CSCO1)Cc1cnsc1 + [H] (hydrogen atom) | 316.1 |
| C-C | O=C(NC[CH]NO)C1CSCO1 + [CH2]c1cnsc1 | 316.8 |
| C-C | [CH2]NC(=O)C1CSCO1 + ON[CH]Cc1cnsc1 | 344.7 |
| N-H | O=C(NCC(Cc1cnsc1)[N]O)C1CSCO1 + [H] (hydrogen atom) | 345.1 |
| C-H | O=C(NCC(Cc1cnsc1)NO)[C]1CSCO1 + [H] (hydrogen atom) | 354.6 |
| C-C | O=[C]NCC(Cc1cnsc1)NO + [CH]1CSCO1 | 361.8 |
| C-H | O=C(NCC([CH]c1cnsc1)NO)C1CSCO1 + [H] (hydrogen atom) | 381.7 |
| C-H | O=C(NCC(Cc1cnsc1)NO)C1CS[CH]O1 + [H] (hydrogen atom) | 383.4 |
| C-H | O=C(NCC(Cc1cnsc1)NO)C1[CH]SCO1 + [H] (hydrogen atom) | 384.0 |
| C-H | O=C(NC[C](Cc1cnsc1)NO)C1CSCO1 + [H] (hydrogen atom) | 393.6 |
| C-H | O=C(N[CH]C(Cc1cnsc1)NO)C1CSCO1 + [H] (hydrogen atom) | 394.9 |
| C-N | [NH]C(=O)C1CSCO1 + [CH2]C(Cc1cnsc1)NO | 430.7 |
| C-N | O=[C]C1CSCO1 + [NH]CC(Cc1cnsc1)NO | 431.3 |
| C-C | [CH2]C(CNC(=O)C1CSCO1)NO + [c]1cnsc1 | 443.3 |
| N-H | O=C([N]CC(Cc1cnsc1)NO)C1CSCO1 + [H] (hydrogen atom) | 454.7 |
| C-H | O=C(NCC(Cc1[c]nsc1)NO)C1CSCO1 + [H] (hydrogen atom) | 463.3 |
| C-H | O=C(NCC(Cc1[c]snc1)NO)C1CSCO1 + [H] (hydrogen atom) | 489.8 |

### O=C(NCC(c1nsc(B(O)O)n1)[N+](=O)[O-])NC(=O)c1nnns1

| bond | radicals formed | enthalpy of homolysis (kJ/mol) |
| --- | --- | --- |
| C-C | [CH2]NC(=O)NC(=O)c1nnns1 + O=[N+]([O-])[CH]c1nsc(B(O)O)n1 | 327.7 |
| C-H | O=C(N[CH]C(c1nsc(B(O)O)n1)[N+](=O)[O-])NC(=O)c1nnns1 + [H] (hydrogen atom) | 389.9 |
| C-H | O=C(NC[C](c1nsc(B(O)O)n1)[N+](=O)[O-])NC(=O)c1nnns1 + [H] (hydrogen atom) | 407.4 |
| C-N | [NH]C(=O)NC(=O)c1nnns1 + [CH2]C(c1nsc(B(O)O)n1)[N+](=O)[O-] | 424.8 |
| C-C | O=C(NC[CH][N+](=O)[O-])NC(=O)c1nnns1 + OB(O)c1n[c]ns1 | 429.0 |
| C-C | O=[C]NC(=O)NCC(c1nsc(B(O)O)n1)[N+](=O)[O-] + [c]1nnns1 | 437.4 |
| C-N | O=[C]NC(=O)c1nnns1 + [NH]CC(c1nsc(B(O)O)n1)[N+](=O)[O-] | 444.0 |
| C-N | [NH]C(=O)NCC(c1nsc(B(O)O)n1)[N+](=O)[O-] + O=[C]c1nnns1 | 450.5 |
| N-H | O=C([N]CC(c1nsc(B(O)O)n1)[N+](=O)[O-])NC(=O)c1nnns1 + [H] (hydrogen atom) | 467.0 |
| O-H | [O]B(O)c1nc(C(CNC(=O)NC(=O)c2nnns2)[N+](=O)[O-])ns1 + [H] (hydrogen atom) | 490.9 |
| N-H | O=C([N]C(=O)c1nnns1)NCC(c1nsc(B(O)O)n1)[N+](=O)[O-] + [H] (hydrogen atom) | 502.0 |
| C-B | O=C(NCC(c1n[c]sn1)[N+](=O)[O-])NC(=O)c1nnns1 + O[B]O | 510.7 |
| B-O | O=C(NCC(c1nsc([B]O)n1)[N+](=O)[O-])NC(=O)c1nnns1 + [OH] (hydroxyl radical) | 632.0 |